Acidities (computed, gas phase, 298.15 K, ±0.6 kcal/mol)

FC(F)(NCC12CCCC1CCOCN2)n1ccnc1:

ion formed	atom	deprotonation enthalpy (kcal/mol)
FC(F)([N-]CC12CCCC1CCOCN2)n1ccnc1	N	346.5
FC(F)(NCC12CCCC1CCOC[N-]2)n1ccnc1	N	359.9

FC(F)(S)c1nnno1:

ion formed	atom	deprotonation enthalpy (kcal/mol)
FC(F)([S-])c1nnno1	S	315.1